Calculated electron affinities of radicals (isolated molecules, 298.15 K, from a machine-learned potential, ±1.8 kJ/mol):

radical	anion	electron affinity (kJ/mol)
[NH]Nc1nnc[nH]1	[NH-]Nc1nnc[nH]1	108
N[N]c1nnc[nH]1	N[N-]c1nnc[nH]1	126